Bonds broken and formed (calculated, isolated molecules, 298.15 K, bond dissociation enthalpies in kJ/mol, ±3 kJ/mol)

CCc1nc2ccccc2[nH]1 + OO (hydrogen peroxide) -> OCCc1nc2ccccc2[nH]1 + O (water): ΔH -271.9 kJ/mol
  broken: C-H in CCc1nc2ccccc2[nH]1 423.5, O-O in OO (hydrogen peroxide) 209.5
  formed: C-O in OCCc1nc2ccccc2[nH]1 408.5, H-O in O (water) 496.4

CN(C)c1nc2ccc(C(=O)O)cc2[nH]1 + Cl (hydrogen chloride) -> CN(C)c1nc2c(Cl)cc(C(=O)O)cc2[nH]1 + [H][H] (hydrogen): ΔH 66.4 kJ/mol
  broken: C-H in CN(C)c1nc2ccc(C(=O)O)cc2[nH]1 480.2, Cl-H in Cl (hydrogen chloride) 431.1
  formed: C-Cl in CN(C)c1nc2c(Cl)cc(C(=O)O)cc2[nH]1 409.5, H-H in [H][H] (hydrogen) 435.4

CN(C)c1nc2ccc(C3CC3)cc2[nH]1 + O (water) -> OC1CC1 (hydroxycyclopropane) + CN(C)c1nc2ccccc2[nH]1: ΔH 63.3 kJ/mol
  broken: C-C in CN(C)c1nc2ccc(C3CC3)cc2[nH]1 470.1, O-H in O (water) 496.4
  formed: C-O in OC1CC1 (hydroxycyclopropane) 429.6, C-H in CN(C)c1nc2ccccc2[nH]1 473.6